Proton affinities (computed, isolated molecules, 298.15 K, ±2 kJ/mol)

O=C(O)C1CCCN1:

| ion formed | atom | proton affinity (kJ/mol) |
| --- | --- | --- |
| O=C(O)C1CCC[NH2+]1 | N | 940.6 |

O=C(O)C1CCCNC1:

| ion formed | atom | proton affinity (kJ/mol) |
| --- | --- | --- |
| O=C(O)C1CCC[NH2+]C1 | N | 969.0 |

O=C(O)C1CCCOC1:

| ion formed | atom | proton affinity (kJ/mol) |
| --- | --- | --- |
| OC(=[OH+])C1CCCOC1 | O | 862.0 |
| O=C(O)C1CCC[OH+]C1 | O | 816.2 |

O=C(O)C1CCCS1:

| ion formed | atom | proton affinity (kJ/mol) |
| --- | --- | --- |
| O=C(O)C1CCC[SH+]1 | S | 845.3 |
| OC(=[OH+])C1CCCS1 | O | 837.1 |

O=C(O)C1CCNO1:

| ion formed | atom | proton affinity (kJ/mol) |
| --- | --- | --- |
| O=C(O)C1CC[NH2+]O1 | N | 908.8 |
| O=C(O)C1CCN[OH+]1 | O | 823.0 |

O=C(O)C1CCSCS1:

| ion formed | atom | proton affinity (kJ/mol) |
| --- | --- | --- |
| O=C(O)C1CC[SH+]CS1 | S | 844.0 |
| OC(=[OH+])C1CCSCS1 | O | 837.5 |
| O=C(O)C1CCSC[SH+]1 | S | 830.5 |